Acidities (computed, isolated molecules, 298.15 K, ±0.5 kcal/mol):

CC#CC(O)C=CCC(=O)O:

ion formed: atom | deprotonation enthalpy (kcal/mol)
- CC#CC(O)C=CCC(=O)[O-]: O | 333.2
- CC#CC(O)C=C[CH-]C(=O)O: C | 346.8

CC#CC(O)C=CCF:

- CC#CC([O-])C=CCF: O | 364.5

CC#CC(O)C=Cc1ccc(OC)cc1:

- CC#CC([O-])C=Cc1ccc(OC)cc1: O | 365.5